Computed conformers of NS(=O)(=O)[C@@H]1CCCCNC1 (gas phase, atoms numbered as in the SMILES, hydrogens last, from a machine-learned potential, ±0.4 kJ/mol):

| conformer | shape | relative energy (kJ/mol) |
| --- | --- | --- |
| 1 | H12-N1-S2-O3 30°; N1-S2-C5-C6 62°; hydrogen bond N1-H···N10 2.21 Å | 0.0 |
| 2 | H12-N1-S2-O3 -174°; N1-S2-C5-C6 56° | 4.1 |
| 3 | H12-N1-S2-O3 -124°; N1-S2-C5-C6 59° | 9.2 |
| 4 | H12-N1-S2-O3 -5°; N1-S2-C5-C6 -178° | 11.2 |
| 5 | H12-N1-S2-O3 -133°; N1-S2-C5-C6 -174° | 16.2 |